Reaction thermochemistry, computed (isolated molecules, 298.15 K, ±0.6 kcal/mol)

reaction: type | reaction enthalpy (kcal/mol) | Gibbs energy of reaction (kcal/mol) | log10 K
N#CC(O)C(=O)C1CO1 → O=CC(=O)C1CO1 + hydrogen cyanide, C#N: reverse of the addition of hydrogen cyanide to the carbonyl group | 18.5 | 6.7 | -4.9
O=CC(=O)C1(Cl)CO1 + hydrogen chloride, Cl → O=CC(=O)C1CO1 + chlorine, ClCl: reverse of the chlorination of a saturated carbon | 26.4 | 25.8 | -18.9
O=CC(=O)O + hydrogen chloride, Cl → O=CC(=O)Cl + water, O: reverse of the hydrolysis of the acyl chloride | 11.3 | 10.0 | -7.3
COC(O)C(=O)Cl → O=CC(=O)Cl + methanol, CO: reverse of the addition of methanol to the carbonyl group | 16.1 | 3.6 | -2.6
O=C(O)C(=O)[SiH3] + water, O → O=CC(=O)[SiH3] + hydrogen peroxide, OO: reverse of the oxidation of the C(=O)-H group with hydrogen peroxide | 88.0 | 86.2 | -63.2
COC(O)(C=O)c1ccco1 → O=CC(=O)c1ccco1 + methanol, CO: reverse of the addition of methanol to the carbonyl group | 10.7 | -2.3 | 1.7
O=C(O)C(=O)c1ccco1 + water, O → O=CC(=O)c1ccco1 + hydrogen peroxide, OO: reverse of the oxidation of the C(=O)-H group with hydrogen peroxide | 88.6 | 86.7 | -63.5
Nc1cc(Cl)[nH]c(=O)c1 + hydrogen chloride, Cl → Nc1cc[nH]c(=O)c1 + chlorine, ClCl: reverse of the chlorination of the aromatic ring | 27.9 | 27.5 | -20.1
Nc1cc[nH]c(=O)c1Cl + hydrogen chloride, Cl → Nc1cc[nH]c(=O)c1 + chlorine, ClCl: reverse of the chlorination of the aromatic ring | 29.0 | 28.4 | -20.8
O=c1cc(S)cc([N+](=O)[O-])[nH]1 + water, O → O=c1cc(S)cc[nH]1 + nitric acid, O[N+](=O)[O-]: reverse of the nitration of the aromatic ring with nitric acid | 26.5 | 25.1 | -18.4
O=c1cc(S)cc(Cl)[nH]1 + hydrogen chloride, Cl → O=c1cc(S)cc[nH]1 + chlorine, ClCl: reverse of the chlorination of the aromatic ring | 27.5 | 27.1 | -19.9
O=c1[nH]cccc1[N+](=O)[O-] + water, O → 2-pyridone, O=c1cccc[nH]1 + nitric acid, O[N+](=O)[O-]: reverse of the nitration of the aromatic ring with nitric acid | 23.2 | 22.0 | -16.1
O=c1ccc(Cl)c[nH]1 + hydrogen chloride, Cl → 2-pyridone, O=c1cccc[nH]1 + chlorine, ClCl: reverse of the chlorination of the aromatic ring | 26.2 | 25.8 | -18.9
C#Cc1cc(=O)c([N+](=O)[O-])co1 + water, O → C#Cc1cc(=O)cco1 + nitric acid, O[N+](=O)[O-]: reverse of the nitration of the aromatic ring with nitric acid | 20.6 | 19.4 | -14.2
C#Cc1cc(=O)cc([N+](=O)[O-])o1 + water, O → C#Cc1cc(=O)cco1 + nitric acid, O[N+](=O)[O-]: reverse of the nitration of the aromatic ring with nitric acid | 22.0 | 20.8 | -15.2
CC(O)c1cc(=O)cco1 → C=Cc1cc(=O)cco1 + water, O: reverse of the addition of water to the C=C bond | 8.2 | -2.9 | 2.2
CC(Cl)c1cc(=O)cco1 → C=Cc1cc(=O)cco1 + hydrogen chloride, Cl: reverse of the addition of hydrogen chloride to the C=C bond | 12.2 | 1.7 | -1.2
CCc1cc(=O)c([N+](=O)[O-])co1 + water, O → CCc1cc(=O)cco1 + nitric acid, O[N+](=O)[O-]: reverse of the nitration of the aromatic ring with nitric acid | 21.5 | 20.3 | -14.9
O=c1ccoc(CCCl)c1 + hydrogen chloride, Cl → CCc1cc(=O)cco1 + chlorine, ClCl: reverse of the chlorination of a saturated carbon | 27.4 | 26.9 | -19.7
O=c1ccoc(SCCl)c1 + hydrogen chloride, Cl → CSc1cc(=O)cco1 + chlorine, ClCl: reverse of the chlorination of a saturated carbon | 25.9 | 24.9 | -18.3
CSc1cc(=O)cc(Cl)o1 + hydrogen chloride, Cl → CSc1cc(=O)cco1 + chlorine, ClCl: reverse of the chlorination of the aromatic ring | 27.2 | 26.6 | -19.5
Cc1occc(=O)c1[N+](=O)[O-] + water, O → Cc1cc(=O)cco1 + nitric acid, O[N+](=O)[O-]: reverse of the nitration of the aromatic ring with nitric acid | 21.4 | 20.5 | -15.0
O=c1ccoc(CCl)c1 + hydrogen chloride, Cl → Cc1cc(=O)cco1 + chlorine, ClCl: reverse of the chlorination of a saturated carbon | 24.0 | 23.6 | -17.3